Enthalpies of isomers (calculated, isolated molecules, 298.15 K)

**C10H12N2O3 (±0.7 kcal/mol)**

isomer: ΔH relative to the lowest isomer listed (kcal/mol)
- CN(/C=C\O)Cc1ccc([N+](=O)[O-])cc1: 111.8
- C=CC[C@@](N)(O)c1ccc([N+](=O)[O-])cc1: 97.2
- Nc1ccc(C[C@@H](CC=O)[N+](=O)[O-])cc1: 87.8
- CCN(C=O)Cc1ccc([N+](=O)[O-])cc1: 85.0
- CC(=O)NCCc1ccc([N+](=O)[O-])cc1: 74.6
- CC[C@@H](NC(=O)c1ccccc1)[N+](=O)[O-]: 73.0
- COC(=O)C[C@@H](N=O)c1ccc(N)cc1: 71.4
- COC(=O)COC(=N)Cc1ccncc1: 35.2
- COC(=O)c1cccc(NCC(N)=O)c1: 9.6
- CC(=O)Nc1cccc(C(=O)OCN)c1: 5.0
- CC(=O)NCC(=O)Nc1cccc(O)c1: 3.2
- NCCC(=O)Nc1cccc(C(=O)O)c1: 0.0

**C10H15BrClF3N3O2PSi (±0.3 kcal/mol)**

- COC[P@@](C)c1ncnnc1[Si@@](CCl)(CBr)COC(F)(F)F: 0.9
- COC[P@@](C)c1ncnnc1[Si@](CCl)(CBr)COC(F)(F)F: 0.0

**C13H16S2 (±0.2 kcal/mol)**

- C=C[C@@H](S/C=C/SC)c1ccc(C)cc1: 0.7
- C=C[C@@H](S/C=C\SC)c1ccc(C)cc1: 0.0

**C8H12O3S (±0.5 kcal/mol)**

- C[S@@](=O)C(=O)/C=C\[C@@H](O)C1CC1: 57.3
- C#CCC[C@@H](OC(C)=O)[S@](C)=O: 49.7
- CC#C[C@@H](C[S@](C)=O)OC(C)=O: 48.5
- C=C(C)[C@@H](O)/C=C\C(=O)[S@](C)=O: 48.4
- CS(=O)(=O)C(=C=O)CC1CCC1: 44.9
- COC[C@@](O)(OC)c1cccs1: 24.4
- CSC[C@@H](O)[C@H](O)c1ccco1: 20.0
- CS[C@@H](O)/C=C/C(=O)CC(C)=O: 18.9
- CS[C@@H](O)[C@H](O)Cc1ccco1: 18.1
- COC(O)(Cc1cccs1)OC: 14.9
- OCC[C@@H](O)[C@H](O)c1cccs1: 9.4
- OCCC(O)(O)Cc1cccs1: 0.0

**C13H13N5O2 (±0.9 kcal/mol)**

- c1ccc2c(CNCONc3nnno3)cccc2c1: 91.3
- CCc1cc(Oc2ccc3ncnnc3c2NN)co1: 75.8
- O/N=C(\CCOc1ccc2[nH]ccc2c1)c1cn[nH]n1: 63.9
- O/N=C\c1c[nH]c(COCc2ccc3[nH]ncc3c2)n1: 54.3
- Cc1cc(Oc2c(/C=C\O)[nH]c(C)c2N)nnc1C#N: 52.2
- CCOc1c(Nc2n[nH]nc2O)ncc2ccccc12: 23.9
- CC(=O)N(C(=O)Nc1ccc2cnccc2n1)[C@@H]1CN1: 2.6
- O=C(NC(=O)c1ccccc1)N[C@@H]1CCc2n[nH]nc21: 0.0

**C9H11NO2S (±0.6 kcal/mol)**

- CSc1cccc(CC[N+](=O)[O-])c1: 66.6
- N=C(Cc1cccs1)OC[C@@H]1CO1: 48.8
- CS(=O)(=O)c1cc(C2CC2)ccn1: 37.5
- CS(=O)(=O)c1cccc(C2CC2)n1: 35.2
- C[S@@](=O)C(=O)Cc1ccc(N)cc1: 24.9
- CC(=O)OCSCc1ccncc1: 6.4
- NS(=O)(=O)C1Cc2ccccc2C1: 2.5
- CSc1cccc(C(=O)OCN)c1: 0.0